## Enthalpies of isomers, computed (gas phase, 298.15 K)

### C6H8O (±1.4 kJ/mol)

isomer: enthalpy above the lowest of these (kJ/mol)
- C#CCOC1CC1: 292
- CC#C/C=C\CO: 191
- CC#CC/C=C/O: 188
- CC#C/C=C(/C)O: 135
- C=C[C@@H]1CCC1=O: 110
- O=C1C=CCCC1: 0

### C15H17P (±3 kJ/mol)

- Cc1ccc([P@@H]CCc2ccccc2)cc1: 37
- Cc1ccc(C[P@@H]Cc2ccccc2)cc1: 28
- CP(C)c1ccc(Cc2ccccc2)cc1: 17
- CP(C)c1cccc(Cc2ccccc2)c1: 17
- CP(C)C(c1ccccc1)c1ccccc1: 15
- Cc1ccc(-c2ccc(P(C)C)cc2)cc1: 0